Conformers (calculated, gas phase, atoms numbered as in the SMILES, hydrogens last, machine-learned potential, ±0.1 kcal/mol):

**CC(C)(C)NN[C@]12CCCCCC[C@@H]1CCN(C=O)C[C@H]2S**

conformer	shape	ΔE (kcal/mol)
1	C1-C2-N5-N6 68°; C2-N5-N6-C7 -158°; N5-N6-C7-C8 -164°; C16-N17-C18-O19 -162°; C20-C21-S22-H55 -67°	0.00
2	C1-C2-N5-N6 -53°; C2-N5-N6-C7 -155°; N5-N6-C7-C8 -161°; C16-N17-C18-O19 1°; C20-C21-S22-H55 -75°	1.62
3	C1-C2-N5-N6 -53°; C2-N5-N6-C7 -173°; N5-N6-C7-C8 -61°; C16-N17-C18-O19 0°; C20-C21-S22-H55 57°	4.24
4	C1-C2-N5-N6 172°; C2-N5-N6-C7 160°; N5-N6-C7-C8 -63°; C16-N17-C18-O19 -176°; C20-C21-S22-H55 -129°	5.39
5	C1-C2-N5-N6 -173°; C2-N5-N6-C7 -158°; N5-N6-C7-C8 -60°; C16-N17-C18-O19 -4°; C20-C21-S22-H55 41°	6.11

**CC(=O)c1cccc([C@H](C)c2[nH]cnc2O)c1**

conformer	shape	ΔE (kcal/mol)
1	C1-C2-C4-C5 179°; C7-C8-C9-C10 -100°; C8-C9-C11-N12 -47°; N14-C15-O16-H30 0°	0.00
2	C1-C2-C4-C5 0°; C7-C8-C9-C10 70°; C8-C9-C11-N12 -77°; N14-C15-O16-H30 -3°	0.23
3	C1-C2-C4-C5 5°; C7-C8-C9-C10 -153°; C8-C9-C11-N12 50°; N14-C15-O16-H30 1°	0.23
4	C1-C2-C4-C5 179°; C7-C8-C9-C10 -105°; C8-C9-C11-N12 -77°; N14-C15-O16-H30 -4°	0.26
5	C1-C2-C4-C5 -179°; C7-C8-C9-C10 14°; C8-C9-C11-N12 43°; N14-C15-O16-H30 -1°	0.43